**Enthalpies of isomers of C15H24N2O2S (computed, gas phase, 298.15 K, machine-learned potential, ±0.3 kcal/mol)**

isomer: ΔH relative to the lowest isomer listed (kcal/mol)
- CC(C)c1cc(S[C@@]2(NO)CCC[C@H](CO)C2)ccn1: 0.0
- CC(C)c1cc(S[C@@]2(NO)CCC[C@@H](CO)C2)ccn1: 2.3